# Reaction enthalpies from bond strengths (computed, isolated molecules, 298.15 K, bond dissociation enthalpies in kJ/mol, ±2 kJ/mol)

NC(=O)c1ccc(C(F)(F)F)nn1 + F -> Fc1ccc(C(F)(F)F)nn1 + NC=O: ΔH 77 kJ/mol
  broken: C-C in NC(=O)c1ccc(C(F)(F)F)nn1 426, F-H in F 570
  formed: C-F in Fc1ccc(C(F)(F)F)nn1 526, C-H in NC=O 393